Conformers of CC(=O)NN1CCN(NC(C)=O)CC1, computed (isolated molecules, atoms numbered as in the SMILES, hydrogens last, ±0.4 kJ/mol)

{"conformer": "1", "shape": "C1-C2-N4-N5 1°; C2-N4-N5-C6 -119°; C7-N8-N9-C10 63°; N8-N9-C10-C11 179°; N4 on N5 equatorial; N9 on N8 equatorial", "energy_above_the_lowest_kj_per_mol": 0.0}
{"conformer": "2", "shape": "C1-C2-N4-N5 1°; C2-N4-N5-C6 -119°; C7-N8-N9-C10 -118°; N8-N9-C10-C11 -1°; N4 on N5 equatorial; N9 on N8 equatorial", "energy_above_the_lowest_kj_per_mol": 0.5}
{"conformer": "3", "shape": "C1-C2-N4-N5 179°; C2-N4-N5-C6 -63°; C7-N8-N9-C10 -63°; N8-N9-C10-C11 180°; N4 on N5 equatorial; N9 on N8 equatorial", "energy_above_the_lowest_kj_per_mol": 2.5}
{"conformer": "4", "shape": "C1-C2-N4-N5 173°; C2-N4-N5-C6 -82°; C7-N8-N9-C10 -124°; N8-N9-C10-C11 4°; N4 on N5 equatorial; N9 on N8 equatorial", "energy_above_the_lowest_kj_per_mol": 8.1}
{"conformer": "5", "shape": "C1-C2-N4-N5 -173°; C2-N4-N5-C6 82°; C7-N8-N9-C10 -63°; N8-N9-C10-C11 -180°; N4 on N5 equatorial; N9 on N8 equatorial", "energy_above_the_lowest_kj_per_mol": 11.7}